Geometry and vibrations (calculated, isolated molecules, Å, at the energy minimum)

CC(=O)[C@@H]1CCC=C1S(C)(=O)=O, C8H12O3S:

24
C8H12O3S
C -2.50 -0.34 -1.47
C -1.33 0.24 -0.72
O -1.08 1.43 -0.72
C -0.50 -0.76 0.07
C -1.09 -0.96 1.49
C -0.25 -0.06 2.42
C 1.03 0.12 1.65
C 0.88 -0.25 0.38
S 2.15 -0.14 -0.83
C 2.06 1.51 -1.43
O 1.77 -1.03 -1.89
O 3.41 -0.29 -0.17
H -3.17 0.46 -1.80
H -2.11 -0.86 -2.35
H -3.03 -1.07 -0.87
H -0.46 -1.69 -0.49
H -0.96 -2.00 1.78
H -2.15 -0.72 1.54
H -0.09 -0.51 3.40
H -0.71 0.91 2.58
H 1.95 0.52 2.07
H 2.31 2.19 -0.62
H 1.06 1.71 -1.81
H 2.80 1.57 -2.23

Harmonic vibrations (cm^-1): 19, 49, 78, 124, 138, 145, 188, 208, 233, 267, 296, 329, 344, 427, 460, 532, 542, 582, 635, 680, 772, 790, 850, 872, 905, 930, 961, 977, 984, 1000, 1013, 1048, 1071, 1111, 1176, 1178, 1203, 1242, 1252, 1289, 1334, 1356, 1356, 1368, 1374, 1401, 1453, 1462, 1473, 1484, 1484, 1503, 1672, 1768, 3042, 3044, 3064, 3066, 3086, 3097, 3114, 3120, 3165, 3168, 3189, 3213
Zero-point energy: 121.2 kcal/mol
Entropy at 298.15 K (vibrations below 60 cm^-1 counted as 60): 467.8 J/(mol K)
Rotational constants (GHz): 1.205, 0.716, 0.565

CC(=O)CC1=CCC[C@@H]1CC#N, C10H13NO:

25
C10H13NO
C -1.89 1.75 2.27
C -1.44 0.68 1.31
O -1.50 -0.50 1.58
C -0.88 1.18 -0.01
C -0.21 0.13 -0.83
C -0.69 -0.41 -1.95
C 0.26 -1.39 -2.58
C 1.26 -1.65 -1.44
C 1.18 -0.41 -0.55
C 1.50 -0.76 0.91
C 1.57 0.43 1.77
N 1.60 1.40 2.40
H -1.01 2.28 2.64
H -2.42 1.30 3.11
H -2.53 2.47 1.76
H -0.21 2.02 0.19
H -1.73 1.60 -0.57
H -1.64 -0.14 -2.40
H -0.23 -2.30 -2.92
H 0.75 -0.95 -3.45
H 2.27 -1.86 -1.79
H 0.92 -2.51 -0.86
H 1.91 0.34 -0.87
H 0.73 -1.42 1.31
H 2.46 -1.26 0.97

Harmonic vibrations (cm^-1): 72, 85, 94, 102, 132, 138, 174, 249, 267, 315, 326, 359, 384, 469, 471, 562, 568, 640, 733, 774, 804, 838, 861, 884, 927, 933, 957, 980, 1009, 1035, 1054, 1081, 1100, 1171, 1191, 1208, 1213, 1232, 1256, 1281, 1313, 1334, 1350, 1356, 1375, 1393, 1399, 1455, 1469, 1476, 1488, 1488, 1506, 1699, 1772, 2291, 2999, 3028, 3030, 3043, 3044, 3061, 3074, 3087, 3108, 3117, 3118, 3164, 3188
Zero-point energy: 131.7 kcal/mol
Entropy at 298.15 K (vibrations below 60 cm^-1 counted as 60): 453.3 J/(mol K)
Rotational constants (GHz): 1.435, 0.763, 0.585

CC(=O)CC1=CCC[C@@H]1Cl, C8H11ClO:

21
C8H11ClO
C -1.62 2.46 -1.87
C -1.28 1.30 -0.96
O -2.14 0.61 -0.46
C 0.20 1.06 -0.72
C 0.47 -0.07 0.22
C 1.09 -0.00 1.40
C 1.28 -1.36 2.02
C 0.32 -2.24 1.20
C 0.14 -1.49 -0.12
Cl 1.30 -2.07 -1.39
H -2.69 2.53 -2.00
H -1.13 2.33 -2.84
H -1.23 3.38 -1.44
H 0.64 1.98 -0.36
H 0.66 0.85 -1.69
H 1.47 0.91 1.84
H 1.03 -1.37 3.08
H 2.32 -1.68 1.93
H 0.67 -3.25 1.05
H -0.65 -2.27 1.69
H -0.84 -1.62 -0.57

Harmonic vibrations (cm^-1): 28, 51, 98, 104, 116, 189, 265, 294, 338, 354, 459, 521, 563, 624, 721, 741, 808, 838, 850, 875, 912, 942, 969, 984, 1042, 1052, 1066, 1173, 1179, 1190, 1215, 1252, 1260, 1291, 1328, 1337, 1366, 1385, 1400, 1448, 1475, 1479, 1487, 1498, 1705, 1776, 3022, 3039, 3045, 3062, 3075, 3093, 3115, 3133, 3150, 3164, 3191
Zero-point energy: 108.8 kcal/mol
Entropy at 298.15 K (vibrations below 60 cm^-1 counted as 60): 430.1 J/(mol K)
Rotational constants (GHz): 1.745, 0.742, 0.630

CC(=O)C[C@@H]1C=CCC1, C8H12O:

21
C8H12O
C 0.92 3.08 0.96
C 0.03 2.03 0.34
O -0.75 2.30 -0.54
C 0.17 0.63 0.90
C -0.62 -0.42 0.13
C -0.53 -1.80 0.74
C -0.35 -2.74 -0.18
C -0.30 -2.16 -1.57
C -0.11 -0.66 -1.30
H 0.77 3.10 2.04
H 0.70 4.05 0.53
H 1.97 2.82 0.79
H 1.23 0.36 0.92
H -0.14 0.66 1.95
H -1.67 -0.10 0.11
H -0.64 -1.98 1.80
H -0.29 -3.80 0.02
H -1.24 -2.36 -2.09
H 0.50 -2.58 -2.18
H 0.95 -0.42 -1.34
H -0.62 -0.02 -2.03

Harmonic vibrations (cm^-1): 34, 75, 101, 104, 154, 288, 318, 359, 469, 498, 564, 641, 730, 779, 804, 844, 868, 896, 935, 958, 963, 995, 1019, 1047, 1100, 1110, 1149, 1173, 1188, 1234, 1246, 1287, 1318, 1326, 1351, 1380, 1397, 1411, 1454, 1475, 1487, 1490, 1507, 1659, 1773, 3016, 3022, 3028, 3036, 3044, 3057, 3083, 3114, 3130, 3163, 3180, 3207
Zero-point energy: 114.4 kcal/mol
Entropy at 298.15 K (vibrations below 60 cm^-1 counted as 60): 401.5 J/(mol K)
Rotational constants (GHz): 4.099, 0.890, 0.801